Conformers, computed (gas phase, atoms numbered as in the SMILES, hydrogens last, ±0.4 kJ/mol)

CC(=O)N[C@@H]1N[C@H]1c1ccc(C#N)cc1

conformer: shape | energy above the lowest (kJ/mol)
1: C1-C2-N4-C5 179°; C2-N4-C5-N6 36°; N6-C7-C8-C9 -170°; hydrogen bond N6-H···O3 2.22 Å | 0.00
2: C1-C2-N4-C5 -177°; C2-N4-C5-N6 146°; N6-C7-C8-C9 135° | 1.07
3: C1-C2-N4-C5 170°; C2-N4-C5-N6 131°; N6-C7-C8-C9 175° | 2.13
4: C1-C2-N4-C5 175°; C2-N4-C5-N6 129°; N6-C7-C8-C9 -6° | 2.55
5: C1-C2-N4-C5 8°; C2-N4-C5-N6 -87°; N6-C7-C8-C9 -168° | 7.65

CC(=O)N[C@@H]1N[C@@H]1c1ccc(C(F)(F)F)cc1

1: C1-C2-N4-C5 -170°; C2-N4-C5-N6 150°; N6-C7-C8-C9 -156°; C10-C11-C12-F13 96° | 0.00
2: C1-C2-N4-C5 -167°; C2-N4-C5-N6 149°; N6-C7-C8-C9 23°; C10-C11-C12-F13 -152° | 0.12
3: C1-C2-N4-C5 -11°; C2-N4-C5-N6 -71°; N6-C7-C8-C9 174°; C10-C11-C12-F13 178° | 11.34
4: C1-C2-N4-C5 4°; C2-N4-C5-N6 147°; N6-C7-C8-C9 -12°; C10-C11-C12-F13 114° | 11.59
5: C1-C2-N4-C5 1°; C2-N4-C5-N6 148°; N6-C7-C8-C9 167°; C10-C11-C12-F13 86° | 11.70

CC(=O)N[C@@H]1N[C@H]1c1ccc(C(F)(F)F)cc1

1: C1-C2-N4-C5 -178°; C2-N4-C5-N6 35°; N6-C7-C8-C9 12°; C10-C11-C12-F13 66°; hydrogen bond N6-H···O3 2.21 Å | 0.00
2: C1-C2-N4-C5 -179°; C2-N4-C5-N6 150°; N6-C7-C8-C9 -45°; C10-C11-C12-F13 -25° | 0.13
3: C1-C2-N4-C5 -177°; C2-N4-C5-N6 149°; N6-C7-C8-C9 -50°; C10-C11-C12-F13 29° | 0.20
4: C1-C2-N4-C5 -177°; C2-N4-C5-N6 151°; N6-C7-C8-C9 132°; C10-C11-C12-F13 -161° | 1.12
5: C1-C2-N4-C5 173°; C2-N4-C5-N6 130°; N6-C7-C8-C9 172°; C10-C11-C12-F13 73° | 2.23

CC(=O)N[C@@H]1N[C@@H]1c1ccc([N+](=O)[O-])cc1

1: C1-C2-N4-C5 -170°; C2-N4-C5-N6 149°; N6-C7-C8-C9 -157°; C10-C11-N12-O13 180° | 0.00
2: C1-C2-N4-C5 -174°; C2-N4-C5-N6 152°; N6-C7-C8-C9 25°; C10-C11-N12-O13 0° | 0.25
3: C1-C2-N4-C5 -176°; C2-N4-C5-N6 151°; N6-C7-C8-C9 -158°; C10-C11-N12-O13 -2° | 0.54
4: C1-C2-N4-C5 178°; C2-N4-C5-N6 -137°; N6-C7-C8-C9 2°; C10-C11-N12-O13 -180° | 4.23

CC(=O)N[C@@H]1N[C@@H]1c1ccccc1

1: C1-C2-N4-C5 -168°; C2-N4-C5-N6 153°; N6-C7-C8-C9 24° | 0.00
2: C1-C2-N4-C5 -174°; C2-N4-C5-N6 155°; N6-C7-C8-C9 26° | 0.67
3: C1-C2-N4-C5 -10°; C2-N4-C5-N6 -74°; N6-C7-C8-C9 174° | 8.36
4: C1-C2-N4-C5 4°; C2-N4-C5-N6 146°; N6-C7-C8-C9 -12° | 9.40

CC(=O)N[C@@H]1N[C@@H]1c1cccs1

1: C1-C2-N4-C5 -164°; C2-N4-C5-N6 147°; N6-C7-C8-C9 -160° | 0.00
2: C1-C2-N4-C5 174°; C2-N4-C5-N6 -111°; N6-C7-C8-C9 2° | 1.39
3: C1-C2-N4-C5 -170°; C2-N4-C5-N6 163°; N6-C7-C8-C9 22° | 2.34
4: C1-C2-N4-C5 -168°; C2-N4-C5-N6 158°; N6-C7-C8-C9 22° | 2.87